Bond dissociation enthalpies of C=CC(=O)CCCO (calculated, gas phase, 298.15 K, from a machine-learned potential, ±0.02 eV)

bond  radicals formed                           bond dissociation enthalpy (eV)
C-C   C=C[C]=O + [CH2]CCO                       3.683
C-C   [CH2]C(=O)C=C + [CH2]CO                   3.706
C-C   [CH2]CC(=O)C=C + [CH2]O                   3.794
C-H   C=CC(=O)[CH]CCO + hydrogen atom, [H]      3.932
C-H   C=CC(=O)CC[CH]O + hydrogen atom, [H]      4.034
C-O   [CH2]CCC(=O)C=C + hydroxyl radical, [OH]  4.126
C-C   vinyl radical, [CH]=C + O=[C]CCCO         4.143
C-H   C=CC(=O)C[CH]CO + hydrogen atom, [H]      4.285
O-H   C=CC(=O)CCC[O] + hydrogen atom, [H]       4.544
C-H   C=[C]C(=O)CCCO + hydrogen atom, [H]       4.673
C-H   [CH]=CC(=O)CCCO + hydrogen atom, [H]      4.792